## Calculated isomers (isolated molecules, 298.15 K)

### C2H4ClN5 (±0.4 kcal/mol)

{"isomer": "ClCNc1nn[nH]n1", "enthalpy_above_the_lowest_of_these_kcal_per_mol": 0.0}
{"isomer": "NCn1nnc(Cl)n1", "enthalpy_above_the_lowest_of_these_kcal_per_mol": 4.7}
{"isomer": "NNc1nnc(Cl)[nH]1", "enthalpy_above_the_lowest_of_these_kcal_per_mol": 7.0}
{"isomer": "NCn1nnnc1Cl", "enthalpy_above_the_lowest_of_these_kcal_per_mol": 8.3}

### C12H14ClNO4 (±0.8 kcal/mol)

{"isomer": "CN(C)[C@H]1OC[C@@H](C(=O)Oc2cccc(Cl)c2)O1", "enthalpy_above_the_lowest_of_these_kcal_per_mol": 0.0}
{"isomer": "C[C@H](c1ccoc1)[C@H]1C[C@](Cl)(C(=O)OCC=O)N1", "enthalpy_above_the_lowest_of_these_kcal_per_mol": 19.4}

### C11H9F2N5O2 (±0.3 kcal/mol)

{"isomer": "Cc1[nH]nnc1/C(=N\\O)C(F)(F)C(=O)c1cccnc1", "enthalpy_above_the_lowest_of_these_kcal_per_mol": 0.0}
{"isomer": "Cc1[nH]nnc1/C(=N/O)C(F)(F)C(=O)c1cccnc1", "enthalpy_above_the_lowest_of_these_kcal_per_mol": 2.4}